Computed molecules in contact (gas phase, best geometry found, against the relaxed molecules far apart, from a machine-learned potential, ±0.1 kcal/mol)

| pair | interaction energy (kcal/mol) | closest contact |
| --- | --- | --- |
| O=CCP with 2-pyridone, O=c1cccc[nH]1 | -5.3 | O···H 2.37 Å |
| C#C[C@@H](F)Cl with dimethylamine, CNC | -5.7 | H···N 2.21 Å |
| CSSCCF with aniline, Nc1ccccc1 | -4.9 | F···H 2.19 Å |
| pyridinium, c1cc[nH+]cc1 with 2-hydroxypyridine, Oc1ccccn1 | -19.5 | H···N 1.64 Å |
| fluoromethane, CF with toluene, Cc1ccccc1 | -3.1 | F···H 2.82 Å |
| CN(CO)N=O with hydrogen bromide, Br | -5.5 | O···H 1.87 Å |
| acrylic acid, C=CC(=O)O with methyl formate, COC=O | -6.4 | H···O 1.87 Å |
| C[C@@H](O)[C@@H](O)[SiH3] with methylamine, CN | -9.2 | H···N 1.86 Å |